Bond lengths and angles of O=C1OCC[C@@H]1[C@H]1CO1, computed (isolated molecules, atoms numbered as in the SMILES, hydrogens last)

bond	length (Å)
O1=C2	1.197
C2-O3	1.348
O3-C4	1.438
C4-C5	1.525
C5-C6	1.529
C6-C7	1.508
C7-C8	1.459
C8-O9	1.438
C6-C2	1.524
O9-C7	1.429

angle	value (degrees)
O1-C2-O3	122.8
O1-C2-C6	127.3
O3-C2-C6	109.9
C2-O3-C4	110.4
O3-C4-C5	105.2
C4-C5-C6	102.0
C5-C6-C7	112.1
C5-C6-C2	102.6
C7-C6-C2	111.1
C6-C7-C8	123.8
C6-C7-O9	115.8
C8-C7-O9	59.7
C7-C8-O9	59.1
C8-O9-C7	61.2